Cube of single atoms of Cl and Na, Na12Cl6, computed:

Start (Å):
Cl (2.58, -0.01, 0.05); Cl (5.06, 0.07, -0.11); Na (5.45, 2.25, -0.01); Na (5.44, 4.85, 0.06); Na (3.37, 5.49, -0.07); Na (0.88, 5.49, 0.01); Na (0.02, 3.72, -0.08); Na (-0.02, -0.08, 3.93); Cl (3.62, -0.11, 5.40); Cl (5.52, 0.84, 5.45); Na (5.49, 3.40, 5.39); Cl (4.91, 5.42, 5.57); Na (2.36, 5.45, 5.48); Na (0.00, 5.05, 5.38); Na (0.04, 2.62, 5.37); Cl (5.41, 0.06, 2.63); Na (5.46, 5.44, 2.72); Na (-0.01, 5.28, 2.74)

Relaxed: Na12Cl6
Energy released: 25.1 eV, ±2%

Heated to 2200 K, 1.5 ps at each temperature: Na8Cl6 and 2 Na2